Calculated reaction enthalpies from bond strengths (isolated molecules, 298.15 K, bond dissociation enthalpies in kcal/mol, machine-learned potential, ±0.5 kcal/mol):

CS(=O)(=O)C1C=CCC=C1 + CCl → CS(C)(=O)=O + ClC1C=CCC=C1; broken S-C in CS(=O)(=O)C1C=CCC=C1 49.7, C-Cl in CCl 83.6; formed S-C in CS(C)(=O)=O 72.3, C-Cl in ClC1C=CCC=C1 61.0; ΔH 133.3 - 133.3 = 0.0 kcal/mol

ClCC1C=CCC=C1 + O → OCC1C=CCC=C1 + Cl; broken C-Cl in ClCC1C=CCC=C1 85.8, O-H in O 118.6; formed C-O in OCC1C=CCC=C1 95.7, Cl-H in Cl 103.0; ΔH 204.4 - 198.7 = 5.7 kcal/mol

FC(F)(F)C1C=CC(c2ccco2)C=C1 + Cl → FC(F)(F)C1(Cl)C=CC(c2ccco2)C=C1 + [H][H]; broken C-H in FC(F)(F)C1C=CC(c2ccco2)C=C1 77.5, Cl-H in Cl 103.0; formed C-Cl in FC(F)(F)C1(Cl)C=CC(c2ccco2)C=C1 58.9, H-H in [H][H] 104.1; ΔH 180.5 - 163.0 = 17.5 kcal/mol